Reaction enthalpies from bond strengths, computed (gas phase, 298.15 K, bond dissociation enthalpies in kJ/mol, ±2 kJ/mol):

CC(CC(N)=O)Cc1ccccc1 + N -> CC(N)CC(N)=O + Cc1ccccc1: ΔH 27.6 kJ/mol
  broken: C-C in CC(CC(N)=O)Cc1ccccc1 322.0, N-H in N 448.6
  formed: C-N in CC(N)CC(N)=O 368.3, C-H in Cc1ccccc1 374.7